# Computed effects of one substituent (isolated molecules, 298.15 K, ±2 kJ/mol)

## Bond dissociation enthalpy

substituent	molecule	product	bond dissociation enthalpy (kJ/mol)
dimethylamino	CN(C)c1ccc2ccc(N)nc2c1	CN(C)c1ccc2[c]cc(N)nc2c1 + [H]	469.8
benzyl	Nc1ccc2ccc(Cc3ccccc3)cc2n1	Nc1c[c]c2ccc(Cc3ccccc3)cc2n1 + [H]	470.6
H	Nc1ccc2ccccc2n1	Nc1c[c]c2ccccc2n1 + [H]	470.7
hydroxymethyl	Nc1ccc2ccc(CO)cc2n1	Nc1c[c]c2ccc(CO)cc2n1 + [H]	471.0
formyl	Nc1ccc2ccc(C=O)cc2n1	Nc1c[c]c2ccc(C=O)cc2n1 + [H]	472.1

## Deprotonation enthalpy

substituent	molecule	product	deprotonation enthalpy (kJ/mol)
nitro	CSC(C)CC[N+](=O)[O-]	CSC(C)C[CH-][N+](=O)[O-]	1463.4
formyl	CSC(C)CCC=O	CSC(C)C[CH-]C=O	1504.9
methylsulfonyl	CSC(C)CCS(C)(=O)=O	CSC(C)C[CH-]S(C)(=O)=O	1517.5
carboxy	CSC(C)CCC(=O)O	CSC(C)C[CH-]C(=O)O	1517.6
acetyl	CSC(C)CCC(C)=O	CSC(C)C[CH-]C(C)=O	1517.6

## Oxime formation with NO

substituent	molecule	product	reaction enthalpy (kJ/mol)
fluoro	O=C(CO)CF	OCC(CF)=NO + O	-40.2
chloromethyl	O=C(CO)CCCl	OCC(CCCl)=NO + O	-39.3
silyl	O=C(CO)C[SiH3]	OCC(C[SiH3])=NO + O	-38.1
4-methoxyphenyl	COc1ccc(CC(=O)CO)cc1	COc1ccc(CC(CO)=NO)cc1 + O	-37.6
2-furyl	O=C(CO)Cc1ccco1	OCC(Cc1ccco1)=NO + O	-37.3